## Reaction enthalpies from bond strengths, computed (gas phase, 298.15 K, bond dissociation enthalpies in kcal/mol, ±0.6 kcal/mol)

C=CCOC(=O)CCOC + hydrogen sulfide, S -> C=CCS + COCCC(=O)O; broken C-O in C=CCOC(=O)CCOC 74.0, S-H in hydrogen sulfide, S 90.9; formed C-S in C=CCS 60.4, O-H in COCCC(=O)O 109.7; ΔH 164.9 - 170.1 = -5.2 kcal/mol

O=C(O)c1coc(Cc2ccccc2)n1 + chlorine, ClCl -> hydrogen chloride, Cl + O=C(O)c1coc(Cc2ccc(Cl)cc2)n1; broken H-C in O=C(O)c1coc(Cc2ccccc2)n1 113.2, Cl-Cl in chlorine, ClCl 57.8; formed H-Cl in hydrogen chloride, Cl 103.0, C-Cl in O=C(O)c1coc(Cc2ccc(Cl)cc2)n1 96.9; ΔH 171.0 - 199.9 = -28.9 kcal/mol

CC(C)C(O)C=CC=O + chlorine, ClCl -> CC(C)C(O)Cl + O=CC=CCl; broken C-C in CC(C)C(O)C=CC=O 99.2, Cl-Cl in chlorine, ClCl 57.8; formed C-Cl in CC(C)C(O)Cl 85.0, C-Cl in O=CC=CCl 95.1; ΔH 157.0 - 180.1 = -23.1 kcal/mol

COC(=O)CNC(=O)c1cccc(Br)c1 + hydrogen bromide, Br -> O=C(NCBr)c1cccc(Br)c1 + methyl formate, COC=O; broken C-C in COC(=O)CNC(=O)c1cccc(Br)c1 87.3, Br-H in hydrogen bromide, Br 87.2; formed C-Br in O=C(NCBr)c1cccc(Br)c1 63.7, C-H in methyl formate, COC=O 99.4; ΔH 174.5 - 163.1 = 11.4 kcal/mol